Conformers of CC(=O)NC1=C[C@@H](B(O)O)C1 (calculated, isolated molecules, atoms numbered as in the SMILES, hydrogens last, machine-learned potential, ±0.1 kcal/mol):

| conformer | shape | energy above the lowest (kcal/mol) |
| --- | --- | --- |
| 1 | C1-C2-N4-C5 -178°; C2-N4-C5-C6 -4°; C6-C7-B8-O9 -160°; C7-B8-O9-H18 -178°; C7-B8-O10-H19 -5° | 0.00 |
| 2 | C1-C2-N4-C5 -177°; C2-N4-C5-C6 179°; C6-C7-B8-O9 -155°; C7-B8-O9-H18 -177°; C7-B8-O10-H19 -3° | 1.05 |
| 3 | C1-C2-N4-C5 -178°; C2-N4-C5-C6 0°; C6-C7-B8-O9 90°; C7-B8-O9-H18 -176°; C7-B8-O10-H19 -2° | 1.34 |
| 4 | C1-C2-N4-C5 -1°; C2-N4-C5-C6 2°; C6-C7-B8-O9 -155°; C7-B8-O9-H18 2°; C7-B8-O10-H19 -4° | 3.14 |
| 5 | C1-C2-N4-C5 179°; C2-N4-C5-C6 1°; C6-C7-B8-O9 89°; C7-B8-O9-H18 -175°; C7-B8-O10-H19 177° | 4.23 |